# Conformers of OB(O)[C@@H]1OCC[C@@H]2CCC[C@@]21/C=N/[C@H]1C[C@H]2CCCC[C@@H]2CN1, computed (isolated molecules, atoms numbered as in the SMILES, hydrogens last, machine-learned potential, ±0.4 kJ/mol)

conformer	shape	energy above the lowest (kJ/mol)
1	H25-O1-B2-O3 178°; O1-B2-O3-H26 -1°; O1-B2-C4-O5 0°; C11-C12-C13-N14 120°; C13-N14-C15-C16 113°; hydrogen bond O1-H···O5 2.10 Å	0.0
2	H25-O1-B2-O3 178°; O1-B2-O3-H26 0°; O1-B2-C4-O5 1°; C11-C12-C13-N14 130°; C13-N14-C15-C16 -131°; hydrogen bond O1-H···O5 2.10 Å	2.9
3	H25-O1-B2-O3 -178°; O1-B2-O3-H26 177°; O1-B2-C4-O5 -176°; C11-C12-C13-N14 -116°; C13-N14-C15-C16 115°; hydrogen bond O1-H···N14 1.94 Å; hydrogen bond O3-H···O5 2.09 Å	5.6
4	H25-O1-B2-O3 177°; O1-B2-O3-H26 -180°; O1-B2-C4-O5 3°; C11-C12-C13-N14 -98°; C13-N14-C15-C16 126°; hydrogen bond O1-H···O5 2.12 Å; hydrogen bond O3-H···N14 1.88 Å	10.6
5	H25-O1-B2-O3 177°; O1-B2-O3-H26 -177°; O1-B2-C4-O5 165°; C11-C12-C13-N14 -57°; C13-N14-C15-C16 -131°; hydrogen bond O1-H···N14 1.82 Å; hydrogen bond O3-H···O5 2.08 Å	12.5